**Calculated effects of one substituent (gas phase, 298.15 K, machine-learned potential, ±0.03 eV)**

Bond dissociation enthalpy:

| substituent | molecule | product | bond dissociation enthalpy (eV) |
| --- | --- | --- | --- |
| tert-butyl | Cc1ccc(C(O)(C#N)CC(C)(C)C)cc1 | Cc1ccc([C](O)CC(C)(C)C)cc1 + [C]#N | 4.284 |
| H | Cc1ccc(C(C)(O)C#N)cc1 | C[C](O)c1ccc(C)cc1 + [C]#N | 4.421 |
| mercapto | Cc1ccc(C(O)(C#N)CS)cc1 | Cc1ccc([C](O)CS)cc1 + [C]#N | 4.403 |
| acetoxy | CC(=O)OCC(O)(C#N)c1ccc(C)cc1 | CC(=O)OC[C](O)c1ccc(C)cc1 + [C]#N | 4.269 |
| nitro | Cc1ccc(C(O)(C#N)C[N+](=O)[O-])cc1 | Cc1ccc([C](O)C[N+](=O)[O-])cc1 + [C]#N | 4.264 |
| cyclobutyl | Cc1ccc(C(O)(C#N)CC2CCC2)cc1 | Cc1ccc([C](O)CC2CCC2)cc1 + [C]#N | 4.457 |

Deprotonation enthalpy:

| substituent | molecule | product | deprotonation enthalpy (eV) |
| --- | --- | --- | --- |
| nitro | CC(C)C[N+](=O)[O-] | CC(C)[CH-][N+](=O)[O-] | 15.447 |
| methoxycarbonyl | COC(=O)CC(C)C | COC(=O)[CH-]C(C)C | 16.113 |
| acetyl | CC(=O)CC(C)C | CC(=O)[CH-]C(C)C | 15.879 |
| carbamoyl | CC(C)CC(N)=O | CC(C)[CH-]C(N)=O | 16.238 |
| methylsulfonyl | CC(C)CS(C)(=O)=O | CC(C)[CH-]S(C)(=O)=O | 15.953 |
| carboxy | CC(C)CC(=O)O | CC(C)[CH-]C(=O)O | 15.991 |
| cyano | CC(C)CC#N | CC(C)[CH-]C#N | 16.232 |
| formyl | CC(C)CC=O | CC(C)[CH-]C=O | 15.775 |

Hydrolysis of the C(=O)-N bond with O:

| substituent | molecule | product | reaction enthalpy (eV) |
| --- | --- | --- | --- |
| formyl | C=CCN(C)C(=O)CC=O | C=CCNC + O=CCC(=O)O | 0.349 |
| chloro | C=CCN(C)C(=O)CCl | C=CCNC + O=C(O)CCl | 0.363 |
| methylthio | C=CCN(C)C(=O)CSC | C=CCNC + CSCC(=O)O | 0.357 |
| ethynyl | C#CCC(=O)N(C)CC=C | C#CCC(=O)O + C=CCNC | 0.345 |
| dimethylamino | C=CCN(C)C(=O)CN(C)C | C=CCNC + CN(C)CC(=O)O | 0.260 |
| methyl | C=CCN(C)C(=O)CC | C=CCNC + CCC(=O)O | 0.250 |
| tert-butyl | C=CCN(C)C(=O)CC(C)(C)C | C=CCNC + CC(C)(C)CC(=O)O | 0.218 |
| cyclopropyl | C=CCN(C)C(=O)CC1CC1 | C=CCNC + O=C(O)CC1CC1 | 0.263 |
| carboxy | C=CCN(C)C(=O)CC(=O)O | C=CCNC + O=C(O)CC(=O)O | 0.438 |
| acetyl | C=CCN(C)C(=O)CC(C)=O | C=CCNC + CC(=O)CC(=O)O | 0.377 |
| hydroxymethyl | C=CCN(C)C(=O)CCO | C=CCNC + O=C(O)CCO | 0.296 |
| bromo | C=CCN(C)C(=O)CBr | C=CCNC + O=C(O)CBr | 0.397 |
| vinyl | C=CCC(=O)N(C)CC=C | C=CCC(=O)O + C=CCNC | 0.271 |
| methylsulfonyl | C=CCN(C)C(=O)CS(C)(=O)=O | C=CCNC + CS(=O)(=O)CC(=O)O | 0.467 |
| H | C=CCN(C)C(C)=O | C=CCNC + CC(=O)O | 0.256 |
| isopropyl | C=CCN(C)C(=O)CC(C)C | C=CCNC + CC(C)CC(=O)O | 0.267 |
| mercapto | C=CCN(C)C(=O)CS | C=CCNC + O=C(O)CS | 0.327 |
| 4-nitrophenyl | C=CCN(C)C(=O)Cc1ccc([N+](=O)[O-])cc1 | C=CCNC + O=C(O)Cc1ccc([N+](=O)[O-])cc1 | 0.357 |
| benzyl | C=CCN(C)C(=O)CCc1ccccc1 | C=CCNC + O=C(O)CCc1ccccc1 | 0.289 |
| aminomethyl | C=CCN(C)C(=O)CCN | C=CCNC + NCCC(=O)O | 0.284 |
| acetoxy | C=CCN(C)C(=O)COC(C)=O | C=CCNC + CC(=O)OCC(=O)O | 0.297 |
| hydroxy | C=CCN(C)C(=O)CO | C=CCNC + O=C(O)CO | 0.365 |
| methoxy | C=CCN(C)C(=O)COC | C=CCNC + COCC(=O)O | 0.314 |
| fluoro | C=CCN(C)C(=O)CF | C=CCNC + O=C(O)CF | 0.312 |
| phenyl | C=CCN(C)C(=O)Cc1ccccc1 | C=CCNC + O=C(O)Cc1ccccc1 | 0.338 |
| cyano | C=CCN(C)C(=O)CC#N | C=CCNC + N#CCC(=O)O | 0.391 |
| nitro | C=CCN(C)C(=O)C[N+](=O)[O-] | C=CCNC + O=C(O)C[N+](=O)[O-] | 0.371 |
| amino | C=CCN(C)C(=O)CN | C=CCNC + NCC(=O)O | 0.274 |
| trifluoromethyl | C=CCN(C)C(=O)CC(F)(F)F | C=CCNC + O=C(O)CC(F)(F)F | 0.324 |
| ethyl | C=CCN(C)C(=O)CCC | C=CCNC + CCCC(=O)O | 0.261 |
| methoxycarbonyl | C=CCN(C)C(=O)CC(=O)OC | C=CCNC + COC(=O)CC(=O)O | 0.314 |